# Calculated deprotonation enthalpies (gas phase, 298.15 K, ±2 kJ/mol)

## CS(=O)(=O)C(NC(=O)c1ccccc1)S(C)(=O)=O

ion formed	atom	deprotonation enthalpy (kJ/mol)
CS(=O)(=O)C([N-]C(=O)c1ccccc1)S(C)(=O)=O	N	1358.6
CS(=O)(=O)[C-](NC(=O)c1ccccc1)S(C)(=O)=O	C	1383.3
[CH2-]S(=O)(=O)C(NC(=O)c1ccccc1)S(C)(=O)=O	C	1456.6

## C=CS(=O)(=O)CCCC(C)=O

ion formed	atom	deprotonation enthalpy (kJ/mol)
C=CS(=O)(=O)CC[CH-]C(C)=O	C	1476.0
C=CS(=O)(=O)CCCC([CH2-])=O	C	1488.0
C=CS(=O)(=O)[CH-]CCC(C)=O	C	1521.6